Reaction energies, computed (isolated molecules, 298.15 K, machine-learned potential, ±0.6 kcal/mol)

reaction: type | reaction enthalpy (kcal/mol) | ΔG (kcal/mol)
C=CC1CC(Cl)OC1=O + bromine, BrBr ⇌ O=C1OC(Cl)CC1C(Br)CBr: addition of bromine to the C=C bond | -29.5 | -17.8
C=CC1CC(Cl)OC1=O + hydrogen bromide, Br ⇌ O=C1OC(Cl)CC1CCBr: addition of hydrogen bromide to the C=C bond | -18.0 | -7.0